# Computed enthalpies of isomers (isolated molecules, 298.15 K)

## C11H8N2O2 (±0.2 kcal/mol)

isomer	ΔH relative to the lowest isomer listed (kcal/mol)
C#C[C@H]1C(=O)NC(=O)[C@H]1c1ccncc1	1.3
C#C[C@H]1C(=O)NC(=O)[C@@H]1c1ccncc1	0.0

## C7H14N2O (±0.2 kcal/mol)

isomer	ΔH relative to the lowest isomer listed (kcal/mol)
C=C[C@H](N/C=C/O)N(C)C	7.8
C=C[C@H](N/C=C\O)N(C)C	0.0

## C6H6N2O2S (±0.5 kcal/mol)

isomer	ΔH relative to the lowest isomer listed (kcal/mol)
CSc1ccnc([N+](=O)[O-])c1	1.3
CSc1cc([N+](=O)[O-])ccn1	0.0